# Computed geometry and vibrations (gas phase, Å, at the energy minimum)

## O=COB(O)[C@@H]1C[C@H](/C=N/O)[C@@H](S)[C@H]1CCC[C@H]1CN1, C12H21BN2O4S

41
O=COB(O)[C@@H]1C[C@H](/C=N/O)[C@@H](S)[C@H]1CCC[C@H]1CN1
H 2.0139 -0.9505 2.3800
H -0.4919 -0.0626 3.9556
O 3.1265 1.4025 1.1530
C -0.7040 0.5639 -0.6716
C 0.0843 0.0178 3.0362
C -2.3430 -1.8107 -3.2416
H -0.0715 2.4851 1.0052
C -1.8910 -0.5177 -2.6276
C 0.0159 0.3611 0.6509
H -0.3977 -1.4388 -1.4028
S -2.4665 0.4646 2.0019
O 2.3287 -2.6718 3.9437
H -1.9396 -1.1938 -0.5916
H -0.0228 2.1682 3.2892
N 1.2073 -1.8324 4.0469
C 3.1612 2.9872 -1.2349
H 2.9442 3.6080 -2.1068
H 1.6180 1.5567 3.2225
H -3.0990 -2.6760 -5.1253
H -3.0808 -2.3656 -2.6724
N -1.2806 -2.6000 -3.8840
C -2.3576 -2.0125 -4.7032
C 1.2045 -0.9723 3.1082
O 2.0417 2.7260 -0.5497
O 4.2681 2.6062 -0.9548
H -0.9910 -1.3060 1.6639
H 0.8342 -0.3495 0.4766
H -2.0361 -1.2063 -5.3473
C 0.6229 1.4434 2.7950
H -1.1861 -0.0420 -3.3137
H 3.9070 1.6168 0.6224
H 2.2289 -3.2437 4.7073
H -1.4580 -3.5888 -3.7568
H -0.0162 1.0408 -1.3758
C -1.2227 -0.7322 -1.2766
H -1.5345 1.2587 -0.5247
B 2.0117 1.9415 0.6293
C 0.6078 1.6677 1.2596
H -2.0901 1.7431 2.1255
H -2.7450 0.1562 -2.5171
C -0.8009 -0.2419 1.8054

Harmonic vibrations (cm^-1): 14, 24, 27, 31, 43, 60, 74, 80, 104, 115, 143, 151, 160, 186, 198, 207, 219, 232, 260, 281, 295, 303, 344, 367, 396, 408, 440, 483, 501, 546, 568, 614, 665, 691, 738, 757, 764, 798, 803, 813, 839, 886, 891, 901, 917, 934, 949, 956, 962, 977, 992, 1021, 1028, 1048, 1061, 1066, 1071, 1078, 1084, 1104, 1121, 1130, 1144, 1169, 1192, 1208, 1220, 1232, 1250, 1258, 1265, 1273, 1283, 1285, 1290, 1294, 1316, 1330, 1338, 1342, 1343, 1354, 1372, 1386, 1413, 1421, 1435, 1447, 1458, 1480, 1485, 1504, 1507, 1521, 1697, 1765, 2701, 2988, 3016, 3024, 3030, 3041, 3052, 3064, 3069, 3082, 3084, 3092, 3103, 3109, 3114, 3128, 3133, 3220, 3523, 3701, 3846
Zero-point energy: 212.0 kcal/mol
Entropy at 298.15 K (vibrations below 60 cm^-1 counted as 60): 655.0 J/(mol K)
Rotational constants (GHz): 0.271, 0.183, 0.140

## O=COB(O)[C@@H]1CCN[C@@H](/C=C\NO)C1, C8H15BN2O4

30
O=COB(O)[C@@H]1CCN[C@@H](/C=C\NO)C1
C 0.6439 -0.6402 -0.5557
H 2.9445 1.3730 0.8102
N 1.9729 -0.0837 -0.3112
O -0.7701 0.0925 -4.4440
O -2.2859 0.1822 1.3552
H -0.8206 -1.7597 0.5521
H -1.7532 2.4410 2.1600
C 1.5097 0.3344 2.0413
H 1.2565 1.7682 0.4614
N 0.2516 0.0527 -3.4538
H -1.5435 -0.3308 -4.0507
B -1.0433 0.6889 1.8215
H -4.2398 0.3019 0.9297
H 0.5380 -1.9739 -3.7891
H 2.2536 -0.4077 2.3370
H 1.4743 1.1062 2.8096
H -0.0604 -0.9187 2.8072
H 0.9801 -2.6095 -1.5032
H 2.3501 0.2836 -1.1751
C 0.1411 -0.3410 1.8947
H -0.0116 0.6933 -2.7143
C 1.9454 0.9488 0.7201
H -0.0807 0.1704 -0.7795
O -3.5203 2.0662 1.6006
C 0.1664 -1.3273 0.7194
H 0.8614 -2.1423 0.9349
C 0.4729 -1.2491 -2.9894
O -0.9138 1.9633 2.2257
C 0.6885 -1.5887 -1.7123
C -3.4074 0.9061 1.2977

Harmonic vibrations (cm^-1): 15, 31, 37, 68, 96, 114, 142, 184, 205, 226, 254, 270, 311, 338, 382, 407, 444, 456, 483, 493, 556, 564, 652, 666, 750, 771, 805, 807, 814, 824, 845, 879, 943, 956, 967, 995, 1029, 1052, 1062, 1068, 1091, 1095, 1116, 1147, 1170, 1198, 1210, 1228, 1248, 1274, 1286, 1298, 1331, 1341, 1344, 1365, 1380, 1387, 1403, 1423, 1428, 1448, 1474, 1481, 1494, 1495, 1510, 1699, 1763, 2837, 2941, 2986, 3038, 3045, 3088, 3089, 3094, 3101, 3179, 3202, 3505, 3527, 3698, 3718
Zero-point energy: 156.0 kcal/mol
Entropy at 298.15 K (vibrations below 60 cm^-1 counted as 60): 517.9 J/(mol K)
Rotational constants (GHz): 0.706, 0.379, 0.289

## O=COB(O)CCN(c1nsc(Cl)n1)c1nnno1, C6H6BClN6O4S

25
O=COB(O)CCN(c1nsc(Cl)n1)c1nnno1
H -1.2241 2.8146 -3.6730
C 1.5484 -0.3803 -0.5429
O -0.3041 1.2396 2.1557
H 1.9945 0.5789 -0.7870
C -1.5255 2.0975 -2.9072
O -2.5593 2.1785 -2.2963
O -0.6000 1.1422 -2.7608
C 0.3404 0.9714 1.0424
C 0.2003 -2.4731 3.3097
O -1.7650 -0.0160 -0.9867
B -0.6814 0.1453 -1.7668
H 1.0995 -0.8766 -2.5619
H 0.2044 -1.8221 -1.3744
N 1.1535 -2.5222 1.0948
C 0.7559 -1.3601 1.5658
N 0.3683 1.9760 0.1933
H 2.3335 -1.1206 -0.4243
N -0.3229 2.9578 0.8389
S 0.8529 -3.6496 2.2549
N -0.7364 2.6135 1.9595
C 0.5522 -0.8177 -1.6199
N 0.9207 -0.2267 0.7823
H -2.4236 0.6721 -1.1645
Cl -0.3934 -2.8497 4.8538
N 0.2111 -1.2727 2.8146

Harmonic vibrations (cm^-1): 11, 24, 37, 56, 72, 81, 94, 102, 148, 195, 225, 228, 252, 278, 300, 327, 340, 354, 388, 429, 441, 487, 557, 585, 644, 653, 669, 701, 714, 737, 767, 795, 800, 814, 870, 880, 957, 979, 1018, 1019, 1032, 1058, 1063, 1098, 1122, 1164, 1199, 1228, 1268, 1319, 1355, 1368, 1400, 1424, 1432, 1439, 1456, 1475, 1479, 1504, 1548, 1615, 1766, 3053, 3098, 3099, 3110, 3160, 3684
Zero-point energy: 98.7 kcal/mol
Entropy at 298.15 K (vibrations below 60 cm^-1 counted as 60): 567.2 J/(mol K)
Rotational constants (GHz): 0.605, 0.188, 0.165

## O=COB(O)N1CCCCC1, C6H12BNO3

23
O=COB(O)N1CCCCC1
O -0.5285 -1.9254 -1.5672
H -2.8152 -1.0079 -1.7273
N -0.0992 0.1834 -0.5084
H -0.6935 -3.7239 -2.4175
H 1.0709 -0.8893 1.7155
H 1.9236 0.5882 -0.8050
B -1.0262 -0.6615 -1.1231
O -2.3250 -0.3010 -1.2906
C -0.4846 1.4877 0.0089
H -1.5359 1.6520 -0.2102
H -0.8588 0.8724 2.0245
H 0.0940 2.2601 -0.5121
H 2.6909 -0.2983 1.3537
C 1.2978 -0.1422 -0.2780
C -0.2102 1.5812 1.5043
C 1.6281 -0.0976 1.2087
H 1.4363 1.2688 2.8754
C -1.2845 -2.8403 -2.1644
H 1.8854 2.0292 1.3583
C 1.2499 1.2559 1.8012
O -2.4612 -2.7499 -2.4115
H 1.5085 -1.1225 -0.6958
H -0.4625 2.5809 1.8607

Harmonic vibrations (cm^-1): 43, 80, 92, 132, 217, 241, 254, 291, 333, 414, 431, 459, 483, 557, 651, 690, 706, 810, 826, 846, 867, 912, 931, 976, 1023, 1059, 1060, 1084, 1121, 1168, 1186, 1194, 1245, 1277, 1291, 1310, 1319, 1347, 1363, 1386, 1390, 1394, 1422, 1428, 1483, 1490, 1498, 1502, 1514, 1578, 1759, 2992, 2993, 3019, 3032, 3035, 3080, 3083, 3083, 3089, 3129, 3131, 3746
Zero-point energy: 122.3 kcal/mol
Entropy at 298.15 K (vibrations below 60 cm^-1 counted as 60): 423.3 J/(mol K)
Rotational constants (GHz): 2.575, 0.617, 0.531